Bonds broken and formed, computed (gas phase, 298.15 K, bond dissociation enthalpies in kcal/mol, machine-learned potential, ±0.5 kcal/mol)

O=C(O)C(=O)CF + methane, C → pyruvic acid, CC(=O)C(=O)O + fluoromethane, CF; broken C-C in O=C(O)C(=O)CF 84.5, C-H in methane, C 104.7; formed C-C in pyruvic acid, CC(=O)C(=O)O 88.9, C-H in fluoromethane, CF 101.0; ΔH 189.2 - 189.9 = -0.7 kcal/mol